# Calculated conformers (isolated molecules, atoms numbered as in the SMILES, hydrogens last, ±0.4 kJ/mol)

## C[C@](N)(O)C1CC1

| conformer | shape | energy above the lowest (kJ/mol) |
| --- | --- | --- |
| 1 | C1-C2-N3-H11 44°; C1-C2-O4-H13 82°; C1-C2-C5-C6 160° | 0.0 |
| 2 | C1-C2-N3-H11 178°; C1-C2-O4-H13 -44°; C1-C2-C5-C6 158° | 0.6 |
| 3 | C1-C2-N3-H11 -34°; C1-C2-O4-H13 154°; C1-C2-C5-C6 153° | 2.5 |
| 4 | C1-C2-N3-H11 -65°; C1-C2-O4-H13 -175°; C1-C2-C5-C6 -169° | 3.2 |
| 5 | C1-C2-N3-H11 54°; C1-C2-O4-H13 74°; C1-C2-C5-C6 29° | 8.6 |

## C[C@](N)(O)[C@H]1CO1

| conformer | shape | energy above the lowest (kJ/mol) |
| --- | --- | --- |
| 1 | C1-C2-N3-H11 -65°; C1-C2-O4-H13 -167°; C1-C2-C5-C6 88°; hydrogen bond O4-H···O7 2.22 Å | 0.0 |
| 2 | C1-C2-N3-H11 -55°; C1-C2-O4-H13 -175°; C1-C2-C5-C6 84° | 10.9 |
| 3 | C1-C2-N3-H11 -179°; C1-C2-O4-H13 73°; C1-C2-C5-C6 110° | 15.1 |

## C[C@](N)(O)CB(O)O

| conformer | shape | energy above the lowest (kJ/mol) |
| --- | --- | --- |
| 1 | C1-C2-N3-H12 164°; C1-C2-O4-H14 76°; C1-C2-C5-B6 65°; C2-C5-B6-O7 -150°; C5-B6-O7-H17 -177°; hydrogen bond O8-H···O4 1.91 Å | 0.0 |
| 2 | C1-C2-N3-H12 -58°; C1-C2-O4-H14 180°; C1-C2-C5-B6 176°; C2-C5-B6-O7 175°; C5-B6-O7-H17 179°; hydrogen bond O4-H···O8 2.16 Å | 21.2 |
| 3 | C1-C2-N3-H12 -62°; C1-C2-O4-H14 -67°; C1-C2-C5-B6 63°; C2-C5-B6-O7 20°; C5-B6-O7-H17 178°; hydrogen bond O4-H···O7 2.06 Å | 23.1 |
| 4 | C1-C2-N3-H12 -61°; C1-C2-O4-H14 -65°; C1-C2-C5-B6 -76°; C2-C5-B6-O7 73°; C5-B6-O7-H17 -178° | 28.6 |
| 5 | C1-C2-N3-H12 177°; C1-C2-O4-H14 71°; C1-C2-C5-B6 -61°; C2-C5-B6-O7 164°; C5-B6-O7-H17 177° | 28.8 |

## C[C@](N)(O)CC#N

| conformer | shape | energy above the lowest (kJ/mol) |
| --- | --- | --- |
| 1 | C1-C2-N3-H11 -62°; C1-C2-O4-H13 178°; C1-C2-C5-C6 178° | 0.0 |
| 2 | C1-C2-N3-H11 -55°; C1-C2-O4-H13 -58°; C1-C2-C5-C6 65° | 1.7 |
| 3 | C1-C2-N3-H11 72°; C1-C2-O4-H13 161°; C1-C2-C5-C6 -64° | 3.4 |
| 4 | C1-C2-N3-H11 169°; C1-C2-O4-H13 82°; C1-C2-C5-C6 -172° | 5.5 |
| 5 | C1-C2-N3-H11 -51°; C1-C2-O4-H13 45°; C1-C2-C5-C6 57° | 7.6 |

## C[C@](N)(O)CCF

| conformer | shape | energy above the lowest (kJ/mol) |
| --- | --- | --- |
| 1 | C1-C2-N3-H11 -60°; C1-C2-O4-H13 -75°; C1-C2-C5-C6 51°; C2-C5-C6-F7 57° | 0.0 |
| 2 | C1-C2-N3-H11 176°; C1-C2-O4-H13 163°; C1-C2-C5-C6 159°; C2-C5-C6-F7 57° | 1.6 |
| 3 | C1-C2-N3-H11 -167°; C1-C2-O4-H13 50°; C1-C2-C5-C6 -60°; C2-C5-C6-F7 76° | 3.0 |
| 4 | C1-C2-N3-H11 -57°; C1-C2-O4-H13 -63°; C1-C2-C5-C6 -62°; C2-C5-C6-F7 -179° | 6.3 |
| 5 | C1-C2-N3-H11 -171°; C1-C2-O4-H13 52°; C1-C2-C5-C6 -63°; C2-C5-C6-F7 -179° | 6.4 |

## C[C@](N)(O)CN

| conformer | shape | energy above the lowest (kJ/mol) |
| --- | --- | --- |
| 1 | C1-C2-N3-H10 -171°; C1-C2-O4-H12 -164°; C1-C2-C5-N6 177°; C2-C5-N6-H15 -152°; hydrogen bond O4-H···N6 2.26 Å | 0.0 |
| 2 | C1-C2-N3-H10 38°; C1-C2-O4-H12 88°; C1-C2-C5-N6 -177°; C2-C5-N6-H15 173° | 2.9 |
| 3 | C1-C2-N3-H10 -38°; C1-C2-O4-H12 158°; C1-C2-C5-N6 -65°; C2-C5-N6-H15 81° | 7.4 |
| 4 | C1-C2-N3-H10 49°; C1-C2-O4-H12 72°; C1-C2-C5-N6 60°; C2-C5-N6-H15 179° | 10.8 |
| 5 | C1-C2-N3-H10 49°; C1-C2-O4-H12 75°; C1-C2-C5-N6 64°; C2-C5-N6-H15 -67° | 11.3 |